**Reaction thermochemistry (computed, gas phase, 298.15 K, from a machine-learned potential, ±0.03 eV)**

| reaction | type | reaction enthalpy (eV) | ΔG (eV) | log10 K |
| --- | --- | --- | --- | --- |
| N#CCn1ccnn1 + nitric acid (O[N+](=O)[O-]) -> N#CCn1cc([N+](=O)[O-])nn1 + water (O) | nitration of the aromatic ring with nitric acid | -0.980 | -0.927 | 15.7 |
| Nn1ccnn1 + nitric acid (O[N+](=O)[O-]) -> Nn1nncc1[N+](=O)[O-] + water (O) | nitration of the aromatic ring with nitric acid | -0.854 | -0.799 | 13.5 |
| Nn1ccnn1 + chlorine (ClCl) -> Nn1cc(Cl)nn1 + hydrogen chloride (Cl) | chlorination of the aromatic ring | -1.124 | -1.107 | 18.7 |
| O=C(O)Cn1ccnn1 + methane (C) -> CCn1ccnn1 + formic acid (O=CO) | exchange of groups with methane | 0.214 | 0.129 | -2.2 |
| O=C(O)Cn1ccnn1 + methylamine (CN) -> CNC(=O)Cn1ccnn1 + water (O) | condensation of the acid with methylamine | -0.448 | -0.417 | 7.1 |
| On1ccnn1 + nitric acid (O[N+](=O)[O-]) -> O=[N+]([O-])c1cnnn1O + water (O) | nitration of the aromatic ring with nitric acid | -0.924 | -0.834 | 14.1 |
| On1ccnn1 + nitric acid (O[N+](=O)[O-]) -> O=[N+]([O-])c1cn(O)nn1 + water (O) | nitration of the aromatic ring with nitric acid | -1.019 | -0.966 | 16.3 |